Vibrations (computed, isolated molecules, harmonic)

**C=C/C=C(/CC=C)C(=O)c1ccco1, C12H12O2**

Vibrational wavenumbers, cm⁻¹: 30, 47, 61, 64, 84, 132, 158, 184, 198, 257, 266, 312, 349, 404, 471, 497, 527, 606, 627, 646, 689, 702, 771, 804, 857, 880, 899, 905, 910, 920, 932, 943, 945, 983, 1010, 1019, 1022, 1032, 1107, 1122, 1152, 1190, 1229, 1254, 1262, 1297, 1313, 1327, 1331, 1384, 1424, 1453, 1460, 1478, 1509, 1611, 1638, 1687, 1695, 1706, 3044, 3097, 3136, 3142, 3147, 3154, 3173, 3238, 3244, 3263, 3276, 3289
Zero-point energy: 130.0 kcal/mol
Entropy at 298.15 K (vibrations below 60 cm^-1 counted as 60): 493.7 J/(mol K)
Rotational constants (GHz): 0.771, 0.626, 0.433

**C=C/C=C(\CCO)C(=O)CC(=O)O, C9H12O4**

Vibrational wavenumbers, cm⁻¹: 18, 31, 54, 58, 112, 126, 146, 162, 191, 228, 303, 340, 377, 405, 420, 432, 473, 518, 548, 616, 628, 674, 676, 733, 792, 875, 896, 920, 930, 945, 956, 985, 1018, 1064, 1089, 1122, 1144, 1182, 1208, 1223, 1274, 1290, 1316, 1326, 1356, 1371, 1398, 1412, 1452, 1460, 1467, 1493, 1528, 1635, 1684, 1715, 1822, 3011, 3058, 3071, 3081, 3109, 3133, 3149, 3161, 3188, 3248, 3766, 3774
Zero-point energy: 126.3 kcal/mol
Entropy at 298.15 K (vibrations below 60 cm^-1 counted as 60): 495.8 J/(mol K)
Rotational constants (GHz): 0.925, 0.579, 0.402